# Conformers (computed, isolated molecules, atoms numbered as in the SMILES, hydrogens last, ±0.1 kcal/mol)

## C=Cc1nnc(N(CC(F)F)c2ccsc2OC(F)(F)F)[nH]1

| conformer | shape | relative energy (kcal/mol) |
| --- | --- | --- |
| 1 | C1-C2-C3-N4 180°; N5-C6-N7-C8 -3°; C6-N7-C8-C9 77°; N7-C8-C9-F10 179°; C6-N7-C12-C13 -131° | 0.00 |
| 2 | C1-C2-C3-N4 -177°; N5-C6-N7-C8 -8°; C6-N7-C8-C9 84°; N7-C8-C9-F10 -177°; C6-N7-C12-C13 145° | 0.96 |
| 3 | C1-C2-C3-N4 0°; N5-C6-N7-C8 2°; C6-N7-C8-C9 -77°; N7-C8-C9-F10 -63°; C6-N7-C12-C13 135° | 1.43 |
| 4 | C1-C2-C3-N4 -179°; N5-C6-N7-C8 -5°; C6-N7-C8-C9 77°; N7-C8-C9-F10 179°; C6-N7-C12-C13 133° | 1.44 |
| 5 | C1-C2-C3-N4 178°; N5-C6-N7-C8 -6°; C6-N7-C8-C9 77°; N7-C8-C9-F10 -179°; C6-N7-C12-C13 48° | 1.90 |

## C=Cc1nnc(NN)[nH]1

| conformer | shape | relative energy (kcal/mol) |
| --- | --- | --- |
| 1 | C1-C2-C3-N4 179°; N5-C6-N7-N8 150°; C6-N7-N8-H14 150° | 0.00 |
| 2 | C1-C2-C3-N4 -176°; N5-C6-N7-N8 8°; C6-N7-N8-H14 24° | 0.78 |
| 3 | C1-C2-C3-N4 -1°; N5-C6-N7-N8 149°; C6-N7-N8-H14 -91° | 1.36 |
| 4 | C1-C2-C3-N4 4°; N5-C6-N7-N8 7°; C6-N7-N8-H14 25° | 2.08 |
| 5 | C1-C2-C3-N4 -178°; N5-C6-N7-N8 136°; C6-N7-N8-H14 91° | 2.72 |